Geometry (calculated, isolated molecules, Å, at the energy minimum)

27
C9H18
H 1.397 -0.527 -2.830
H 4.244 -0.253 -0.416
H 1.690 1.297 0.437
C -1.951 0.031 1.902
H -3.170 1.457 0.849
C 3.516 0.012 -1.183
H 0.108 -0.411 -1.628
C 2.111 -0.425 -0.787
H -0.553 1.578 1.179
C 1.719 0.209 0.551
H 3.824 -0.452 -2.120
H -2.159 -0.019 -0.902
H 0.316 -1.342 1.257
C 0.406 -0.272 1.084
C 1.112 -0.074 -1.880
H -1.908 -1.051 2.054
H -2.119 0.485 2.882
H 3.550 1.095 -1.319
C -3.132 0.374 0.992
H -3.919 -0.078 -0.978
H -3.020 -1.402 -0.238
H 1.075 1.009 -2.023
C -0.640 0.508 1.359
C -3.055 -0.319 -0.361
H 2.112 -1.512 -0.655
H 2.505 -0.012 1.279
H -4.059 0.095 1.496
SMILES: CCC/C=C/CC(C)C

27
C9H18
H -0.766 0.201 2.072
C -0.663 0.866 -3.256
H -1.510 2.473 -1.202
H -1.621 0.796 -0.667
C -0.221 -0.650 2.487
H -1.844 -1.258 3.795
H 2.397 0.126 1.646
C 0.692 -1.230 1.407
H -0.669 -2.528 3.464
H -1.237 1.722 -3.609
C 0.895 -0.018 -1.501
H 0.037 0.578 -4.041
H 0.392 -0.257 3.302
H 0.752 2.019 -2.141
H -1.358 0.037 -3.106
C 1.768 0.287 -0.324
H 0.217 -0.846 -1.285
H -0.418 1.869 0.049
C 0.064 1.188 -1.957
H 2.540 1.030 -0.504
H 1.226 -2.086 1.829
H 0.080 -1.616 0.591
C 1.685 -0.228 0.907
H 1.525 -0.338 -2.336
C -1.199 -1.682 3.027
C -0.926 1.611 -0.880
H -1.836 -2.067 2.230
SMILES: CCC/C=C\CC(C)C